Distorted molecules, calculated positions (Å) and forces (eV/Å, ±0.009). Atoms in the order of the SMILES, hydrogens last

O=C=C(CCl)C1CCC1

Energy above the relaxed shape: 4.274 eV

| atom | x (Å) | y (Å) | z (Å) | Fx (eV/Å) | Fy (eV/Å) | Fz (eV/Å) |
| --- | --- | --- | --- | --- | --- | --- |
| O1 | 0.902 | -1.132 | -2.787 | -0.226 | -1.394 | -12.541 |
| C2 | 1.003 | -1.112 | -1.719 | -0.681 | 2.300 | 8.972 |
| C3 | 0.800 | -0.786 | -0.498 | 1.862 | -0.311 | 5.355 |
| C4 | 1.637 | -1.632 | 0.468 | -1.001 | -1.636 | -0.147 |
| Cl5 | 3.118 | -0.708 | 1.230 | -1.348 | -0.864 | -0.657 |
| C6 | 0.079 | 0.423 | 0.108 | 7.686 | 0.437 | 0.080 |
| C7 | -0.971 | 0.143 | 1.056 | -2.684 | -0.807 | 0.843 |
| C8 | -1.683 | 1.443 | 0.366 | 12.610 | 3.167 | 6.486 |
| C9 | -0.654 | 1.274 | -0.756 | -5.142 | -1.465 | -2.822 |
| H10 | 2.043 | -2.506 | -0.218 | -0.395 | 1.469 | 2.110 |
| H11 | 0.951 | -2.053 | 1.371 | 2.005 | 1.022 | -2.015 |
| H12 | 0.874 | 1.187 | 0.540 | -0.886 | -1.915 | -0.150 |
| H13 | -0.822 | 0.099 | 2.154 | 0.214 | 0.290 | -0.799 |
| H14 | -1.394 | -0.868 | 0.744 | -0.273 | 1.392 | 0.402 |
| H15 | -2.504 | 1.247 | 0.146 | -13.294 | -2.190 | -3.240 |
| H16 | -1.540 | 2.402 | 1.131 | -0.429 | -2.409 | -2.358 |
| H17 | -1.128 | 0.561 | -1.570 | 0.319 | 1.457 | 1.231 |
| H18 | -0.452 | 2.156 | -1.259 | 1.664 | 1.457 | -0.748 |

C=CC[C@H](Br)COc1ccccc1

Energy above the relaxed shape: 1.392 eV

| atom | x (Å) | y (Å) | z (Å) | Fx (eV/Å) | Fy (eV/Å) | Fz (eV/Å) |
| --- | --- | --- | --- | --- | --- | --- |
| C1 | -2.482 | -2.447 | 2.991 | -0.016 | -0.010 | 0.006 |
| C2 | -1.347 | -1.790 | 3.221 | 0.018 | 0.009 | 0.015 |
| C3 | -0.785 | -0.759 | 2.294 | 0.004 | -0.010 | -0.009 |
| C4 | 0.557 | -1.146 | 1.696 | 0.025 | 0.016 | 0.001 |
| Br5 | 1.929 | -1.236 | 3.085 | 0.000 | -0.003 | -0.002 |
| C6 | 1.056 | -0.150 | 0.669 | -0.004 | -0.022 | -0.011 |
| O7 | 0.128 | -0.182 | -0.401 | -0.111 | -0.056 | -0.046 |
| C8 | 0.372 | 0.641 | -1.461 | -0.240 | -0.657 | 0.784 |
| C9 | 1.459 | 1.505 | -1.546 | -1.623 | -3.121 | 3.141 |
| C10 | 1.437 | 2.171 | -2.667 | 9.289 | 7.167 | -0.341 |
| C11 | 0.687 | 2.248 | -3.715 | -3.952 | -1.106 | -3.051 |
| C12 | -0.397 | 1.377 | -3.618 | -0.828 | -0.261 | -0.589 |
| C13 | -0.556 | 0.576 | -2.500 | -0.127 | -0.036 | -0.076 |
| H14 | -2.854 | -3.188 | 3.683 | 0.005 | 0.001 | -0.002 |
| H15 | -3.070 | -2.255 | 2.103 | -0.003 | -0.002 | -0.007 |
| H16 | -0.777 | -2.002 | 4.119 | -0.002 | 0.000 | -0.004 |
| H17 | -0.666 | 0.197 | 2.810 | -0.002 | 0.009 | 0.010 |
| H18 | -1.472 | -0.604 | 1.460 | -0.009 | 0.003 | -0.012 |
| H19 | 0.523 | -2.144 | 1.267 | -0.004 | 0.008 | 0.000 |
| H20 | 1.103 | 0.849 | 1.111 | -0.002 | 0.010 | 0.003 |
| H21 | 2.052 | -0.431 | 0.320 | -0.003 | -0.003 | 0.004 |
| H22 | 2.188 | 1.568 | -0.753 | 0.077 | 0.251 | -0.320 |
| H23 | 2.451 | 2.976 | -2.741 | -2.712 | -2.159 | 0.203 |
| H24 | 0.810 | 2.872 | -4.588 | 0.286 | 0.032 | 0.299 |
| H25 | -1.120 | 1.322 | -4.419 | -0.111 | -0.088 | 0.009 |
| H26 | -1.392 | -0.104 | -2.408 | 0.045 | 0.029 | -0.003 |

CC/C=C\C=N/S(C)(=O)=O

Energy above the relaxed shape: 3.110 eV

| atom | x (Å) | y (Å) | z (Å) | Fx (eV/Å) | Fy (eV/Å) | Fz (eV/Å) |
| --- | --- | --- | --- | --- | --- | --- |
| C1 | -1.253 | 1.206 | 3.393 | -0.833 | -3.315 | -3.019 |
| C2 | -1.320 | 1.544 | 1.847 | 2.159 | -0.173 | 1.014 |
| C3 | 0.095 | 1.378 | 1.143 | -7.432 | -1.907 | 1.097 |
| C4 | 0.374 | 0.465 | 0.235 | 7.123 | 4.410 | -1.225 |
| C5 | -0.376 | -0.291 | -0.599 | -7.382 | 0.666 | 5.076 |
| N6 | -0.146 | -1.105 | -1.474 | -0.387 | -1.633 | -3.176 |
| S7 | 1.342 | -1.037 | -2.046 | 0.685 | -0.150 | -7.281 |
| C8 | 1.193 | -2.301 | -3.374 | -6.106 | -1.094 | 4.973 |
| O9 | 1.663 | 0.178 | -2.782 | -0.920 | -0.489 | 1.331 |
| O10 | 2.253 | -1.525 | -1.143 | 2.856 | -1.336 | 3.525 |
| H11 | -0.565 | 1.773 | 3.906 | 1.221 | 1.503 | 1.198 |
| H12 | -2.276 | 1.278 | 3.705 | -0.269 | 0.274 | 0.794 |
| H13 | -0.951 | 0.118 | 3.487 | -0.308 | 1.183 | 0.079 |
| H14 | -2.034 | 0.930 | 1.373 | -0.931 | -0.679 | -0.342 |
| H15 | -1.693 | 2.563 | 1.853 | 0.305 | 0.326 | -0.679 |
| H16 | 0.638 | 2.074 | 1.570 | 3.872 | 2.842 | 1.284 |
| H17 | 1.402 | 0.814 | -0.202 | -1.221 | -1.558 | 0.770 |
| H18 | -1.479 | -0.230 | -0.144 | 1.618 | -0.622 | -1.513 |
| H19 | 0.747 | -3.283 | -2.744 | 1.686 | 2.337 | -1.872 |
| H20 | 2.090 | -2.386 | -3.784 | 3.658 | -0.661 | -1.880 |
| H21 | 0.348 | -2.011 | -4.008 | 0.607 | 0.074 | -0.152 |